Conformers, computed (isolated molecules, atoms numbered as in the SMILES, hydrogens last, machine-learned potential, ±0.4 kJ/mol):

**C[C@@H]1NN[C@H](NCS)[C@H]1CNc1cnc2ccncc2c1**

conformer: shape, relative energy (kJ/mol)
- 1: N4-C5-N6-C7 62°; C5-N6-C7-S8 -79°; N6-C7-S8-H32 68°; C5-C9-C10-N11 -70°; C9-C10-N11-C12 -68°, 0.00
- 2: N4-C5-N6-C7 -44°; C5-N6-C7-S8 -95°; N6-C7-S8-H32 -60°; C5-C9-C10-N11 -63°; C9-C10-N11-C12 173°; hydrogen bond N11-H···N6 2.22 Å, 3.08
- 3: N4-C5-N6-C7 -48°; C5-N6-C7-S8 167°; N6-C7-S8-H32 64°; C5-C9-C10-N11 -64°; C9-C10-N11-C12 169°; hydrogen bond N11-H···N6 2.21 Å, 5.46
- 4: N4-C5-N6-C7 102°; C5-N6-C7-S8 66°; N6-C7-S8-H32 78°; C5-C9-C10-N11 57°; C9-C10-N11-C12 110°, 5.72
- 5: N4-C5-N6-C7 79°; C5-N6-C7-S8 174°; N6-C7-S8-H32 61°; C5-C9-C10-N11 -60°; C9-C10-N11-C12 177°, 17.38

**O/N=C/[C@@H](O/C(=C/F)c1csc(CCc2cnsc2)c1)C(F)F**

- 1: H24-O1-N2-C3 173°; N2-C3-C4-O5 115°; C3-C4-O5-C6 -4°; C4-O5-C6-C7 104°; O5-C6-C9-C10 175°; hydrogen bond O1-H···N17 1.88 Å, 0.00
- 2: H24-O1-N2-C3 -180°; N2-C3-C4-O5 118°; C3-C4-O5-C6 -83°; C4-O5-C6-C7 112°; O5-C6-C9-C10 156°, 3.25
- 3: H24-O1-N2-C3 -178°; N2-C3-C4-O5 133°; C3-C4-O5-C6 -130°; C4-O5-C6-C7 -114°; O5-C6-C9-C10 -153°, 15.37
- 4: H24-O1-N2-C3 -180°; N2-C3-C4-O5 126°; C3-C4-O5-C6 -77°; C4-O5-C6-C7 2°; O5-C6-C9-C10 -180°, 20.04
- 5: H24-O1-N2-C3 179°; N2-C3-C4-O5 134°; C3-C4-O5-C6 -79°; C4-O5-C6-C7 5°; O5-C6-C9-C10 -173°, 23.10

**O/N=C/[C@@H](O/C(=C\F)c1csc(CCc2cnsc2)c1)C(F)F**

- 1: H24-O1-N2-C3 -161°; N2-C3-C4-O5 -119°; C3-C4-O5-C6 64°; C4-O5-C6-C7 107°; O5-C6-C9-C10 -27°; hydrogen bond O1-H···N17 1.96 Å, 0.00
- 2: H24-O1-N2-C3 171°; N2-C3-C4-O5 111°; C3-C4-O5-C6 28°; C4-O5-C6-C7 112°; O5-C6-C9-C10 147°; hydrogen bond O1-H···N17 1.99 Å, 0.49
- 3: H24-O1-N2-C3 -178°; N2-C3-C4-O5 108°; C3-C4-O5-C6 -90°; C4-O5-C6-C7 -65°; O5-C6-C9-C10 156°, 0.93
- 4: H24-O1-N2-C3 -179°; N2-C3-C4-O5 119°; C3-C4-O5-C6 -78°; C4-O5-C6-C7 87°; O5-C6-C9-C10 -148°, 4.13
- 5: H24-O1-N2-C3 -178°; N2-C3-C4-O5 121°; C3-C4-O5-C6 -146°; C4-O5-C6-C7 -131°; O5-C6-C9-C10 -141°, 5.10

**O/N=C\[C@@H](O/C(=C\F)c1csc(CCc2cnsc2)c1)C(F)F**

- 1: H24-O1-N2-C3 -176°; N2-C3-C4-O5 79°; C3-C4-O5-C6 13°; C4-O5-C6-C7 67°; O5-C6-C9-C10 144°; hydrogen bond O1-H···N17 2.11 Å, 0.00
- 2: H24-O1-N2-C3 -177°; N2-C3-C4-O5 165°; C3-C4-O5-C6 -146°; C4-O5-C6-C7 59°; O5-C6-C9-C10 6°, 1.12
- 3: H24-O1-N2-C3 -176°; N2-C3-C4-O5 163°; C3-C4-O5-C6 -50°; C4-O5-C6-C7 -45°; O5-C6-C9-C10 -7°, 1.49
- 4: H24-O1-N2-C3 -178°; N2-C3-C4-O5 142°; C3-C4-O5-C6 -72°; C4-O5-C6-C7 125°; O5-C6-C9-C10 141°, 3.16
- 5: H24-O1-N2-C3 180°; N2-C3-C4-O5 134°; C3-C4-O5-C6 -148°; C4-O5-C6-C7 -113°; O5-C6-C9-C10 14°, 3.96

**COC(=O)c1cnnc([P@@](CSCO)[C@@H](NO)N(C)C)c1**

- 1: C1-O2-C3-O4 0°; O2-C3-C5-C6 178°; N8-C9-P10-C11 -41°; C9-P10-C11-S12 -166°; P10-C11-S12-C13 -126°; hydrogen bond O14-H···N18 1.86 Å, 0.00
- 2: C1-O2-C3-O4 2°; O2-C3-C5-C6 -173°; N8-C9-P10-C11 -178°; C9-P10-C11-S12 -80°; P10-C11-S12-C13 156°; hydrogen bond O17-H···N8 1.99 Å, 2.45
- 3: C1-O2-C3-O4 0°; O2-C3-C5-C6 -179°; N8-C9-P10-C11 -7°; C9-P10-C11-S12 -81°; P10-C11-S12-C13 134°; hydrogen bond O14-H···N8 2.01 Å, 2.90
- 4: C1-O2-C3-O4 0°; O2-C3-C5-C6 180°; N8-C9-P10-C11 164°; C9-P10-C11-S12 -67°; P10-C11-S12-C13 -159°, 21.28
- 5: C1-O2-C3-O4 0°; O2-C3-C5-C6 -178°; N8-C9-P10-C11 61°; C9-P10-C11-S12 -155°; P10-C11-S12-C13 -168°, 27.46

**CN[C@@H]1CCC[C@@H]2CCC[C@@H]3CCCCC[C@@]321**

- 1: C1-N2-C3-C4 -76°; N2 on C3 equatorial; C8 on C7 equatorial; C16 on C17 axial; C11 on C17 equatorial; C6 on C7 equatorial; C12 on C11 equatorial; C16 on C17 axial; C3 on C17 equatorial, 0.00
- 2: C1-N2-C3-C4 -109°; N2 on C3 equatorial; C8 on C7 equatorial; C16 on C17 axial; C11 on C17 equatorial; C6 on C7 equatorial; C12 on C11 equatorial; C16 on C17 axial; C3 on C17 equatorial, 2.03
- 3: C1-N2-C3-C4 -76°, 5.37
- 4: C1-N2-C3-C4 -84°, 13.74
- 5: C1-N2-C3-C4 -83°, 19.70